Electron affinities of radicals, computed (isolated molecules, 298.15 K, ±3 kJ/mol)

{"radical": "C=Cc1cccc(C=CC[N]C(C)=O)c1", "anion": "C=Cc1cccc(C=CC[N-]C(C)=O)c1", "electron_affinity_kj_per_mol": 292}
{"radical": "[CH2]C(=O)NCC=Cc1cccc(C=C)c1", "anion": "C=Cc1cccc(C=CCNC([CH2-])=O)c1", "electron_affinity_kj_per_mol": 178}
{"radical": "C=Cc1cccc(C=C[CH]S(C)(=O)=O)c1", "anion": "C=Cc1cccc(C=C[CH-]S(C)(=O)=O)c1", "electron_affinity_kj_per_mol": 220}
{"radical": "[CH2]S(=O)(=O)CC=Cc1cccc(C=C)c1", "anion": "C=Cc1cccc(C=CCS([CH2-])(=O)=O)c1", "electron_affinity_kj_per_mol": 232}